Isomers (calculated, isolated molecules, 298.15 K):

C10H17NO3 (±0.2 kcal/mol)

isomer                                 enthalpy above the lowest of these (kcal/mol)
O=C(O)[C@@]1(CO)CCN[C@@H]2CCC[C@@H]21  0.0
O=C(O)[C@@]1(CO)CCN[C@H]2CCC[C@H]21    0.2
O=C(O)[C@@]1(CO)CCN[C@H]2CCC[C@@H]21   1.3
O=C(O)[C@@]1(CO)CCN[C@@H]2CCC[C@H]21   1.8

C9H14O4 (±0.2 kcal/mol)

isomer                  enthalpy above the lowest of these (kcal/mol)
C=C(CCO)CO/C=C\CC(=O)O  0.0
C=C(CCO)CO/C=C/CC(=O)O  0.3

C4H8ClNS (±0.17 kcal/mol)

isomer         enthalpy above the lowest of these (kcal/mol)
C/N=C(\S)CCCl  0.0
C/N=C(/S)CCCl  4.1

C6H10N2O (±0.19 kcal/mol)

isomer                     enthalpy above the lowest of these (kcal/mol)
C=C[C@@H]1NC(=O)[C@H]1CN   0.0
C=C[C@@H]1NC(=O)[C@@H]1CN  1.3

C12H15NO2 (±0.7 kcal/mol)

isomer                    enthalpy above the lowest of these (kcal/mol)
COC(C)(Cc1ccc(C#N)cc1)OC  0.0
COC(CC#N)(Cc1ccccc1)OC    2.6
COC(C#N)(CCc1ccccc1)OC    8.8
C#CCC(OC)(OC)c1ccc(N)cc1  36.0
CC#CCC(OC)(OC)c1ccncc1    39.1
C#CCCC(OC)(OC)c1ccncc1    42.7

C7H8ClF3O (±0.2 kcal/mol)

isomer                          enthalpy above the lowest of these (kcal/mol)
FC(F)(F)O[C@@H]1C=CCC[C@H]1Cl   0.0
FC(F)(F)O[C@@H]1C=CCC[C@@H]1Cl  1.4

C4H4F4 (±0.4 kcal/mol)

isomer                   enthalpy above the lowest of these (kcal/mol)
C/C(F)=C\C(F)(F)F        0.0
F/C=C\CC(F)(F)F          0.8
FC/C=C/C(F)(F)F          4.1
F[C@@H]1C[C@H]1C(F)(F)F  10.1

C11H16N2O6S2 (±0.3 kcal/mol)

isomer                                                      enthalpy above the lowest of these (kcal/mol)
COC(=O)[C@@H]1COC[C@@H]1[C@H](O)c1cc(S)c(S(N)(=O)=O)[nH]1   0.0
COC(=O)[C@@H]1COC[C@H]1[C@H](O)c1cc(S)c(S(N)(=O)=O)[nH]1    0.5
COC(=O)[C@@H]1COC[C@H]1[C@@H](O)c1cc(S)c(S(N)(=O)=O)[nH]1   1.9
COC(=O)[C@@H]1COC[C@@H]1[C@@H](O)c1cc(S)c(S(N)(=O)=O)[nH]1  2.5